## Calculated acidities (gas phase, 298.15 K, from a machine-learned potential, ±2 kJ/mol)

### NCCNC(=O)CO

| ion formed | atom | deprotonation enthalpy (kJ/mol) |
| --- | --- | --- |
| NCC[N-]C(=O)CO | N | 1457.8 |
| NCCNC(=O)C[O-] | O | 1499.1 |
| NCCNC(=O)[CH-]O | C | 1563.7 |
| [NH-]CCNC(=O)CO | N | 1581.1 |

### NCCNC(=O)COO

| ion formed | atom | deprotonation enthalpy (kJ/mol) |
| --- | --- | --- |
| NCC[N-]C(=O)COO | N | 1432.5 |
| NCCNC(=O)CO[O-] | O | 1449.5 |